Calculated reaction energies (isolated molecules, 298.15 K, from a machine-learned potential, ±3 kJ/mol)

reaction: type; heat of reaction (kJ/mol)
CS(=O)(=O)C1CC(=O)N(c2ccccc2)C1 + O[N+](=O)[O-] ⇌ CS(=O)(=O)C1CC(=O)N(c2cccc([N+](=O)[O-])c2)C1 + O: nitration of the aromatic ring with nitric acid; -125
CS(=O)(=O)C1CC(=O)N(c2ccccc2)C1 + ClCl ⇌ CS(=O)(=O)C1CC(=O)N(c2cccc(Cl)c2)C1 + Cl: chlorination of the aromatic ring; -121
CS(=O)(=O)C1CC(=O)N(c2ccccc2)C1 + ClCl ⇌ CS(=O)(=O)C1CC(=O)N(c2ccc(Cl)cc2)C1 + Cl: chlorination of the aromatic ring; -121
CS(=O)(=O)C1CC(=O)N(c2ccccc2)C1 + ClCl ⇌ CS(=O)(=O)C1CN(c2ccccc2)C(=O)C1Cl + Cl: chlorination of a saturated carbon; -108
CS(=O)(=O)C1CNC(=O)C1 + ClCl ⇌ O=C1CC(S(=O)(=O)CCl)CN1 + Cl: chlorination of a saturated carbon; -94
CS(=O)(=O)C1CNC(=O)C1 + ClCl ⇌ CS(=O)(=O)C1CNC(=O)C1Cl + Cl: chlorination of a saturated carbon; -109
CS(=O)(=O)N1CC(C#N)CC1=O + O ⇌ CS(=O)(=O)N1CC(C(N)=O)CC1=O: addition of water to the C≡N bond; -84
CS(=O)(=O)N1CC(C#N)CC1=O + ClCl ⇌ CS(=O)(=O)N1CC(Cl)(C#N)CC1=O + Cl: chlorination of a saturated carbon; -103
CS(=O)(=O)N1CC(C#N)CC1=O + C ⇌ C#N + CC1CC(=O)N(S(C)(=O)=O)C1: exchange of groups with methane; 20
CS(=O)(=O)N1CC(C#N)CC1=O + ClCl ⇌ N#CC1CC(=O)N(S(=O)(=O)CCl)C1 + Cl: chlorination of a saturated carbon; -97
CS(=O)(=O)N1CC(C(F)(F)F)CC1=O + ClCl ⇌ CS(=O)(=O)N1CC(Cl)(C(F)(F)F)CC1=O + Cl: chlorination of a saturated carbon; -106
CS(=O)(=O)N1CC(C(F)(F)F)CC1=O + ClCl ⇌ CS(=O)(=O)N1CC(C(F)(F)F)C(Cl)C1=O + Cl: chlorination of a saturated carbon; -101
CS(=O)(=O)N1CC(C(F)(F)F)CC1=O + C ⇌ CC1CC(=O)N(S(C)(=O)=O)C1 + FC(F)F: exchange of groups with methane; 27
CS(=O)(=O)N1CC(C2CC2)CC1=O + ClCl ⇌ CS(=O)(=O)N1CC(Cl)(C2CC2)CC1=O + Cl: chlorination of a saturated carbon; -128
CS(=O)(=O)N1CC(C2CC2)CC1=O + [H][H] ⇌ CC(C)C1CC(=O)N(S(C)(=O)=O)C1: opening of the three-membered ring with hydrogen; -158
CS(=O)(=O)N1CC(C2CC2)CC1=O + [H][H] ⇌ CCCC1CC(=O)N(S(C)(=O)=O)C1: opening of the three-membered ring with hydrogen; -151
CS(=O)(=O)N1CC(C2CC2)CC1=O + ClCl ⇌ CS(=O)(=O)N1CC(C2CC2)C(Cl)C1=O + Cl: chlorination of a saturated carbon; -111
CS(=O)(=O)N1CC(C=O)CC1=O + [H][H] ⇌ CS(=O)(=O)N1CC(CO)CC1=O: hydrogenation of the C=O bond; -80
CS(=O)(=O)N1CC(C=O)CC1=O + OO ⇌ CS(=O)(=O)N1CC(C(=O)O)CC1=O + O: oxidation of the C(=O)-H group with hydrogen peroxide; -369
CS(=O)(=O)N1CC(C=O)CC1=O + ClCl ⇌ O=CC1CC(=O)N(S(=O)(=O)CCl)C1 + Cl: chlorination of a saturated carbon; -96
CS(=O)(=O)N1CC(C=O)CC1=O + NO ⇌ CS(=O)(=O)N1CC(C=NO)CC1=O + O: oxime formation; -56